## Conformers, calculated (gas phase, atoms numbered as in the SMILES, hydrogens last, ±0.4 kJ/mol)

### COc1ccccc1CC(=O)c1cncc2ccccc12

conformer	shape	energy above the lowest (kJ/mol)
1	C1-O2-C3-C4 7°; C7-C8-C9-C10 -131°; C8-C9-C10-O11 -143°; C9-C10-C12-C13 37°	0.00
2	C1-O2-C3-C4 9°; C7-C8-C9-C10 -74°; C8-C9-C10-O11 107°; C9-C10-C12-C13 -42°	2.27
3	C1-O2-C3-C4 9°; C7-C8-C9-C10 -73°; C8-C9-C10-O11 107°; C9-C10-C12-C13 -40°	2.27
4	C1-O2-C3-C4 9°; C7-C8-C9-C10 -121°; C8-C9-C10-O11 -151°; C9-C10-C12-C13 -123°	7.72

### COc1ccccc1C[C@H]1CC[C@H]1P(C)C

conformer	shape	energy above the lowest (kJ/mol)
1	C1-O2-C3-C4 -1°; C7-C8-C9-C10 -99°; C8-C9-C10-C11 64°; C12-C13-P14-C15 -77°	0.00
2	C1-O2-C3-C4 0°; C7-C8-C9-C10 115°; C8-C9-C10-C11 -178°; C12-C13-P14-C15 -71°	1.34
3	C1-O2-C3-C4 16°; C7-C8-C9-C10 -53°; C8-C9-C10-C11 -174°; C12-C13-P14-C15 -68°	3.28
4	C1-O2-C3-C4 0°; C7-C8-C9-C10 79°; C8-C9-C10-C11 73°; C12-C13-P14-C15 -77°	4.99
5	C1-O2-C3-C4 -1°; C7-C8-C9-C10 4°; C8-C9-C10-C11 70°; C12-C13-P14-C15 -78°	5.44

### COc1ccccc1CCC1CCCCC1

conformer	shape	energy above the lowest (kJ/mol)
1	C1-O2-C3-C4 -3°; C7-C8-C9-C10 82°; C8-C9-C10-C11 66°; C9-C10-C11-C12 -167°; C10 on C11 equatorial	0.00
2	C1-O2-C3-C4 -1°; C7-C8-C9-C10 -98°; C8-C9-C10-C11 176°; C9-C10-C11-C12 -172°; C10 on C11 equatorial	1.96
3	C1-O2-C3-C4 -2°; C7-C8-C9-C10 -99°; C8-C9-C10-C11 -179°; C9-C10-C11-C12 66°; C10 on C11 equatorial	5.14
4	C1-O2-C3-C4 -1°; C7-C8-C9-C10 6°; C8-C9-C10-C11 175°; C9-C10-C11-C12 -171°; C10 on C11 equatorial	5.98

### COc1ccccc1CCN

conformer	shape	energy above the lowest (kJ/mol)
1	C1-O2-C3-C4 1°; C7-C8-C9-C10 -101°; C8-C9-C10-N11 61°; C9-C10-N11-H23 -57°	0.00
2	C1-O2-C3-C4 0°; C7-C8-C9-C10 99°; C8-C9-C10-N11 179°; C9-C10-N11-H23 -60°	2.04
3	C1-O2-C3-C4 -1°; C7-C8-C9-C10 -83°; C8-C9-C10-N11 -59°; C9-C10-N11-H23 -54°	2.22
4	C1-O2-C3-C4 -2°; C7-C8-C9-C10 -100°; C8-C9-C10-N11 68°; C9-C10-N11-H23 -170°	6.53

### COc1ccccc1CNc1cccnc1

conformer	shape	energy above the lowest (kJ/mol)
1	C1-O2-C3-C4 1°; C7-C8-C9-N10 117°; C8-C9-N10-C11 -60°; C9-N10-C11-C12 -30°	0.00
2	C1-O2-C3-C4 1°; C7-C8-C9-N10 -5°; C8-C9-N10-C11 -85°; C9-N10-C11-C12 21°	1.68
3	C1-O2-C3-C4 1°; C7-C8-C9-N10 -5°; C8-C9-N10-C11 -68°; C9-N10-C11-C12 -14°	2.90
4	C1-O2-C3-C4 1°; C7-C8-C9-N10 -9°; C8-C9-N10-C11 -66°; C9-N10-C11-C12 -14°	2.92
5	C1-O2-C3-C4 2°; C7-C8-C9-N10 -7°; C8-C9-N10-C11 -86°; C9-N10-C11-C12 -162°	4.46

### COc1ccccc1CO[C@H](F)[C@H](C)n1cnc(OC(F)(F)F)n1

conformer	shape	energy above the lowest (kJ/mol)
1	C1-O2-C3-C4 1°; C7-C8-C9-O10 -30°; C8-C9-O10-C11 -79°; C9-O10-C11-F12 -80°; O10-C11-C13-C14 52°	0.00
2	C1-O2-C3-C4 2°; C7-C8-C9-O10 -109°; C8-C9-O10-C11 -119°; C9-O10-C11-F12 -81°; O10-C11-C13-C14 -54°	1.69
3	C1-O2-C3-C4 -6°; C7-C8-C9-O10 -106°; C8-C9-O10-C11 -125°; C9-O10-C11-F12 -78°; O10-C11-C13-C14 55°	5.24
4	C1-O2-C3-C4 0°; C7-C8-C9-O10 -3°; C8-C9-O10-C11 -175°; C9-O10-C11-F12 -71°; O10-C11-C13-C14 -61°	6.89
5	C1-O2-C3-C4 0°; C7-C8-C9-O10 -109°; C8-C9-O10-C11 61°; C9-O10-C11-F12 39°; O10-C11-C13-C14 -55°	15.40